Electron affinities of radicals (calculated, gas phase, 298.15 K, ±0.6 kcal/mol)

radical: anion; electron affinity (kcal/mol)
[CH2]C(=O)OCCC(CF)N(C)C: [CH2-]C(=O)OCCC(CF)N(C)C; 47.3
[CH2]C(=O)OCCC(CS)C(F)(F)F: [CH2-]C(=O)OCCC(CS)C(F)(F)F; 54.8
CC(=O)OCCC(C[S])C(F)(F)F: CC(=O)OCCC(C[S-])C(F)(F)F; 60.9
CC(C)(C)C(C[NH])CCCl: CC(C)(C)C(C[NH-])CCCl; 27.8
CC(C)(C)C[C](C#N)CCF: CC(C)(C)C[C-](C#N)CCF; 37.4
CC(C)(C)CC([O])CCC1CC1: CC(C)(C)CC([O-])CCC1CC1; 52.0
CC(C)(C)CC[C](C#N)CC(=O)O: CC(C)(C)CC[C-](C#N)CC(=O)O; 52.0
CC(C)(C)CCC(C#N)[CH]C(=O)O: CC(C)(C)CCC(C#N)[CH-]C(=O)O; 55.0
CC(C)(C)CCC(C#N)CC([O])=O: CC(C)(C)CCC(C#N)CC(=O)[O-]; 91.8
CC(C)(C)CC[C](CC(=O)O)S(C)(=O)=O: CC(C)(C)CC[C-](CC(=O)O)S(C)(=O)=O; 57.3
CC(C)(C)CCC([CH]C(=O)O)S(C)(=O)=O: CC(C)(C)CCC([CH-]C(=O)O)S(C)(=O)=O; 60.9
CC(C)(C)CCC(CC([O])=O)S(C)(=O)=O: CC(C)(C)CCC(CC(=O)[O-])S(C)(=O)=O; 92.1
[CH2]S(=O)(=O)C(CCC(C)(C)C)CC(=O)O: [CH2-]S(=O)(=O)C(CCC(C)(C)C)CC(=O)O; 57.1